Enthalpies of homolysis, calculated (gas phase, 298.15 K, ±1.8 kJ/mol)

SC1CCSO1

bond,radicals formed,enthalpy of homolysis (kJ/mol)
C-H,SC1[CH]CSO1 + hydrogen atom ([H]),406.6
C-H,S[C]1CCSO1 + hydrogen atom ([H]),386.2
C-H,SC1C[CH]SO1 + hydrogen atom ([H]),378.6
S-H,[S]C1CCSO1 + hydrogen atom ([H]),365.5
C-S,sulfanyl radical ([SH]) + [CH]1CCSO1,298.7

SC1CNCCCO1

bond,radicals formed,enthalpy of homolysis (kJ/mol)
C-H,SC1CNC[CH]CO1 + hydrogen atom ([H]),407.3
N-H,SC1C[N]CCCO1 + hydrogen atom ([H]),394.7
C-H,SC1CNCC[CH]O1 + hydrogen atom ([H]),391.5
C-H,SC1[CH]NCCCO1 + hydrogen atom ([H]),386.2
C-H,S[C]1CNCCCO1 + hydrogen atom ([H]),383.1
C-H,SC1CN[CH]CCO1 + hydrogen atom ([H]),375.5
S-H,[S]C1CNCCCO1 + hydrogen atom ([H]),364.2
C-S,sulfanyl radical ([SH]) + [CH]1CNCCCO1,308.5